Bonds broken and formed, computed (isolated molecules, 298.15 K, bond dissociation enthalpies in kcal/mol, machine-learned potential, ±0.5 kcal/mol):

CCOc1cnnnc1 + Cl → CC(Cl)Oc1cnnnc1 + [H][H]: ΔH 13.3 kcal/mol
  broken: C-H in CCOc1cnnnc1 97.5, Cl-H in Cl 103.0
  formed: C-Cl in CC(Cl)Oc1cnnnc1 83.1, H-H in [H][H] 104.1